Reaction enthalpies from bond strengths, computed (isolated molecules, 298.15 K, bond dissociation enthalpies in kcal/mol, machine-learned potential, ±0.6 kcal/mol):

FC(F)(F)c1cccnc1Cc1ccccc1 + hydrogen fluoride (F) -> fluorobenzene (Fc1ccccc1) + Cc1ncccc1C(F)(F)F: ΔH 10.0 kcal/mol
  broken: C-C in FC(F)(F)c1cccnc1Cc1ccccc1 91.7, F-H in hydrogen fluoride (F) 136.3
  formed: C-F in fluorobenzene (Fc1ccccc1) 126.6, C-H in Cc1ncccc1C(F)(F)F 91.4

O=C=CC=CC1CCC1 + chlorine (ClCl) -> ClC=CC1CCC1 + O=C=CCl: ΔH -8.8 kcal/mol
  broken: C-C in O=C=CC=CC1CCC1 107.4, Cl-Cl in chlorine (ClCl) 57.8
  formed: C-Cl in ClC=CC1CCC1 95.5, C-Cl in O=C=CCl 78.5

CC(=O)NCNC(=O)OCC(C)C + hydrogen ([H][H]) -> CC(=O)NCNC(=O)O + isobutane (CC(C)C): ΔH -17.5 kcal/mol
  broken: O-C in CC(=O)NCNC(=O)OCC(C)C 91.1, H-H in hydrogen ([H][H]) 104.1
  formed: O-H in CC(=O)NCNC(=O)O 110.9, C-H in isobutane (CC(C)C) 101.8

NC(=O)CC(=O)c1cccc(Cl)c1 + hydrogen ([H][H]) -> CC(=O)c1cccc(Cl)c1 + formamide (NC=O): ΔH -4.1 kcal/mol
  broken: C-C in NC(=O)CC(=O)c1cccc(Cl)c1 82.3, H-H in hydrogen ([H][H]) 104.1
  formed: C-H in CC(=O)c1cccc(Cl)c1 96.7, C-H in formamide (NC=O) 93.8